# Heats of reaction (calculated, gas phase, 298.15 K, ±2 to 4 kJ/mol)

{"reaction": "COCC(N=O)c1ccc(N)cc1Cl + hydrogen chloride (Cl) → COCC(N=O)c1ccc(N)cc1 + chlorine (ClCl)", "delta_h_kj_per_mol": 118.1}
{"reaction": "COCC(Cl)(N=O)c1ccc(N)cc1 + hydrogen chloride (Cl) → COCC(N=O)c1ccc(N)cc1 + chlorine (ClCl)", "delta_h_kj_per_mol": 114.1}
{"reaction": "CC(N=O)c1ccc(N)cc1 + dimethyl ether (COC) → COCC(N=O)c1ccc(N)cc1 + methane (C)", "delta_h_kj_per_mol": -20.4}
{"reaction": "COC(Cl)C(N=O)c1ccc(N)cc1 + hydrogen chloride (Cl) → COCC(N=O)c1ccc(N)cc1 + chlorine (ClCl)", "delta_h_kj_per_mol": 137.7}
{"reaction": "COCC(N=O)c1ccc(N)c([N+](=O)[O-])c1 + water (O) → COCC(N=O)c1ccc(N)cc1 + nitric acid (O[N+](=O)[O-])", "delta_h_kj_per_mol": 132.3}
{"reaction": "COCCN=O + Cc1ccc(N)cc1 → COCC(N=O)c1ccc(N)cc1 + methane (C)", "delta_h_kj_per_mol": -22.7}
{"reaction": "COCC(N=O)c1ccc(N)c(Cl)c1 + hydrogen chloride (Cl) → COCC(N=O)c1ccc(N)cc1 + chlorine (ClCl)", "delta_h_kj_per_mol": 126.7}
{"reaction": "COCC(N=O)c1ccc(N)cc1[N+](=O)[O-] + water (O) → COCC(N=O)c1ccc(N)cc1 + nitric acid (O[N+](=O)[O-])", "delta_h_kj_per_mol": 113.4}
{"reaction": "COC(Cl)C(N=O)c1ccco1 + hydrogen chloride (Cl) → COCC(N=O)c1ccco1 + chlorine (ClCl)", "delta_h_kj_per_mol": 135.1}
{"reaction": "COCCN=O + 2-methylfuran (Cc1ccco1) → COCC(N=O)c1ccco1 + methane (C)", "delta_h_kj_per_mol": -10.7}
{"reaction": "O=NC(COCCl)c1ccco1 + hydrogen chloride (Cl) → COCC(N=O)c1ccco1 + chlorine (ClCl)", "delta_h_kj_per_mol": 131.2}
{"reaction": "COCC(N=O)c1cc([N+](=O)[O-])co1 + water (O) → COCC(N=O)c1ccco1 + nitric acid (O[N+](=O)[O-])", "delta_h_kj_per_mol": 109.8}
{"reaction": "COCC(N=O)c1ccc([N+](=O)[O-])o1 + water (O) → COCC(N=O)c1ccco1 + nitric acid (O[N+](=O)[O-])", "delta_h_kj_per_mol": 100.3}
{"reaction": "COCC(N=O)c1cc(Cl)co1 + hydrogen chloride (Cl) → COCC(N=O)c1ccco1 + chlorine (ClCl)", "delta_h_kj_per_mol": 107.2}
{"reaction": "CC(N=O)c1ccco1 + dimethyl ether (COC) → COCC(N=O)c1ccco1 + methane (C)", "delta_h_kj_per_mol": -18.5}
{"reaction": "COCC(N=O)c1ccc(Cl)o1 + hydrogen chloride (Cl) → COCC(N=O)c1ccco1 + chlorine (ClCl)", "delta_h_kj_per_mol": 110.0}
{"reaction": "COCCC(CC(N)=O)N=O → COCCC(CC#N)N=O + water (O)", "delta_h_kj_per_mol": 76.7}
{"reaction": "hydrogen cyanide (C#N) + CCC(CCOC)N=O → COCCC(CC#N)N=O + methane (C)", "delta_h_kj_per_mol": -38.2}
{"reaction": "CCC(CC#N)N=O + dimethyl ether (COC) → COCCC(CC#N)N=O + methane (C)", "delta_h_kj_per_mol": -24.6}
{"reaction": "COC(Cl)CC(CC#N)N=O + hydrogen chloride (Cl) → COCCC(CC#N)N=O + chlorine (ClCl)", "delta_h_kj_per_mol": 140.5}
{"reaction": "N#CCC(CCOCCl)N=O + hydrogen chloride (Cl) → COCCC(CC#N)N=O + chlorine (ClCl)", "delta_h_kj_per_mol": 136.2}
{"reaction": "CCC(F)N=O + dimethyl ether (COC) → COCCC(F)N=O + methane (C)", "delta_h_kj_per_mol": -21.5}
{"reaction": "COC(Cl)CC(F)N=O + hydrogen chloride (Cl) → COCCC(F)N=O + chlorine (ClCl)", "delta_h_kj_per_mol": 141.4}
{"reaction": "COCCC(F)(Cl)N=O + hydrogen chloride (Cl) → COCCC(F)N=O + chlorine (ClCl)", "delta_h_kj_per_mol": 119.7}
{"reaction": "CC(F)N=O + CCOC → COCCC(F)N=O + methane (C)", "delta_h_kj_per_mol": -8.1}
{"reaction": "COCCCN=O + Cc1ccc(C(F)(F)F)cc1 → COCCC(N=O)c1ccc(C(F)(F)F)cc1 + methane (C)", "delta_h_kj_per_mol": -19.6}
{"reaction": "COCCC(N=O)c1ccc(C(F)(F)F)cc1[N+](=O)[O-] + water (O) → COCCC(N=O)c1ccc(C(F)(F)F)cc1 + nitric acid (O[N+](=O)[O-])", "delta_h_kj_per_mol": 105.5}
{"reaction": "COCCC(N=O)c1ccc(C(F)(F)F)c(Cl)c1 + hydrogen chloride (Cl) → COCCC(N=O)c1ccc(C(F)(F)F)cc1 + chlorine (ClCl)", "delta_h_kj_per_mol": 107.0}
{"reaction": "O=NC(CCOCCl)c1ccc(C(F)(F)F)cc1 + hydrogen chloride (Cl) → COCCC(N=O)c1ccc(C(F)(F)F)cc1 + chlorine (ClCl)", "delta_h_kj_per_mol": 133.0}
{"reaction": "COCCC(N=O)c1ccc(C(F)(F)F)c([N+](=O)[O-])c1 + water (O) → COCCC(N=O)c1ccc(C(F)(F)F)cc1 + nitric acid (O[N+](=O)[O-])", "delta_h_kj_per_mol": 92.2}
{"reaction": "COCCC(N=O)c1ccc(C(F)(F)F)cc1Cl + hydrogen chloride (Cl) → COCCC(N=O)c1ccc(C(F)(F)F)cc1 + chlorine (ClCl)", "delta_h_kj_per_mol": 112.0}
{"reaction": "COCCC(Cl)(N=O)c1ccc(C(F)(F)F)cc1 + hydrogen chloride (Cl) → COCCC(N=O)c1ccc(C(F)(F)F)cc1 + chlorine (ClCl)", "delta_h_kj_per_mol": 107.7}
{"reaction": "CCCOC + O=NCc1ccc(C(F)(F)F)cc1 → COCCC(N=O)c1ccc(C(F)(F)F)cc1 + methane (C)", "delta_h_kj_per_mol": -28.8}
{"reaction": "COC(Cl)CCN=O + hydrogen chloride (Cl) → COCCCN=O + chlorine (ClCl)", "delta_h_kj_per_mol": 145.5}
{"reaction": "CCCOC + CN=O → COCCCN=O + methane (C)", "delta_h_kj_per_mol": -16.0}
{"reaction": "COCC(Cl)CN=O + hydrogen chloride (Cl) → COCCCN=O + chlorine (ClCl)", "delta_h_kj_per_mol": 122.2}
{"reaction": "CCCN=O + dimethyl ether (COC) → COCCCN=O + methane (C)", "delta_h_kj_per_mol": -23.9}
{"reaction": "COCC(Cl)N=O + hydrogen chloride (Cl) → COCCN=O + chlorine (ClCl)", "delta_h_kj_per_mol": 114.8}
{"reaction": "O=NCCOCCl + hydrogen chloride (Cl) → COCCN=O + chlorine (ClCl)", "delta_h_kj_per_mol": 131.7}
{"reaction": "CCN=O + dimethyl ether (COC) → COCCN=O + methane (C)", "delta_h_kj_per_mol": -17.2}
{"reaction": "CCOC + CN=O → COCCN=O + methane (C)", "delta_h_kj_per_mol": -11.2}
{"reaction": "COc1ccc(C(CC(N)=O)N=O)c([N+](=O)[O-])c1 + water (O) → COc1ccc(C(CC(N)=O)N=O)cc1 + nitric acid (O[N+](=O)[O-])", "delta_h_kj_per_mol": 111.1}
{"reaction": "COc1ccc(C(CC(N)=O)N=O)cc1Cl + hydrogen chloride (Cl) → COc1ccc(C(CC(N)=O)N=O)cc1 + chlorine (ClCl)", "delta_h_kj_per_mol": 114.8}
{"reaction": "COc1ccc(C(N=O)C(Cl)C(N)=O)cc1 + hydrogen chloride (Cl) → COc1ccc(C(CC(N)=O)N=O)cc1 + chlorine (ClCl)", "delta_h_kj_per_mol": 107.7}
{"reaction": "COc1ccc(C(CC(=O)O)N=O)cc1 + ammonia (N) → COc1ccc(C(CC(N)=O)N=O)cc1 + water (O)", "delta_h_kj_per_mol": -5.0}
{"reaction": "CCC(N=O)c1ccc(OC)cc1 + formamide (NC=O) → COc1ccc(C(CC(N)=O)N=O)cc1 + methane (C)", "delta_h_kj_per_mol": -36.4}
{"reaction": "COc1ccc(C(Cl)(CC(N)=O)N=O)cc1 + hydrogen chloride (Cl) → COc1ccc(C(CC(N)=O)N=O)cc1 + chlorine (ClCl)", "delta_h_kj_per_mol": 116.7}
{"reaction": "acetamide (CC(N)=O) + COc1ccc(C(C)N=O)cc1 → COc1ccc(C(CC(N)=O)N=O)cc1 + methane (C)", "delta_h_kj_per_mol": -13.1}
{"reaction": "COc1ccc(C(CC(N)=O)N=O)cc1[N+](=O)[O-] + water (O) → COc1ccc(C(CC(N)=O)N=O)cc1 + nitric acid (O[N+](=O)[O-])", "delta_h_kj_per_mol": 100.6}